Tautomeric equilibria (computed, isolated molecules, 298.15 K, machine-learned potential, ±0.018 eV)

tautomer A: tautomer B | ΔH (A to B) (eV) | ΔG (A to B) (eV)
C=C(O)c1coc(Cl)n1: CC(=O)c1coc(Cl)n1 | -0.465 | -0.493
C=C(O)c1coc(N(C)C)n1: CC(=O)c1coc(N(C)C)n1 | -0.465 | -0.496
CC(=O)c1coc(=N)[nH]1: CC(=O)c1coc(N)n1 | -0.359 | -0.344
C=C(O)c1coc(=N)[nH]1: CC(=O)c1coc(N)n1 | -1.071 | -1.093
C=C(O)c1coc(N)n1: CC(=O)c1coc(N)n1 | -0.468 | -0.498
C=C(O)c1coc(=S)[nH]1: CC(=O)c1coc(S)n1 | -0.437 | -0.475
C=C(O)c1coc(S)n1: CC(=O)c1coc(S)n1 | -0.474 | -0.503
CC(=O)c1coc(=S)[nH]1: CC(=O)c1coc(S)n1 | 0.126 | 0.114